One bond to hydrogen stretched or pressed, calculated positions (Å) and forces (eV/Å, ±0.009). Atoms in the order of the SMILES, hydrogens last

molecule	bond	relaxed length (Å)	length (Å)	force on H, away from its neighbour (eV/Å)	energy above the relaxed shape (eV)
COCC#Cc1ccc(Cl)cc1	C1–H14	1.092	1.004	3.711	0.150
C=C(C)C[C@@H](O)[C@@H](O)F	C3–H14	1.091	1.201	-2.594	0.156
O=C(CCCl)O/N=C\c1ccncc1	C3–H15	1.088	0.958	6.411	0.368
CC[C@@H](N=O)c1ccc(Cl)cc1	C2–H16	1.091	1.418	-4.373	0.970
CC(=O)N/C(O)=C\C(=O)CN	N11–H20	1.011	0.889	8.046	0.430
CC(=O)O[C@@H]1O[C@@H]1CCO	C8–H16	1.092	0.962	6.285	0.362
NC(=O)C/C(O)=C\[C@@H]1CO1	C9–H19	1.082	1.405	-4.628	1.016
CC(C)[C@@H](F)CC1CC1	C2–H13	1.093	1.203	-2.534	0.154

# COCC#Cc1ccc(Cl)cc1

atom x y z Fx Fy Fz
C1 -3.428 -1.713 0.152 -3.387 0.602 0.554
O2 -3.578 -0.619 1.032 -0.059 0.103 0.099
C3 -3.083 0.579 0.482 0.001 -0.003 -0.001
C4 -1.627 0.565 0.284 -0.059 0.004 -0.001
C5 -0.430 0.530 0.123 0.054 -0.016 0.002
C6 0.989 0.477 -0.044 0.005 0.006 -0.007
C7 1.774 -0.273 0.838 -0.017 -0.014 0.016
C8 3.151 -0.333 0.683 -0.006 0.032 -0.026
C9 3.747 0.366 -0.358 0.012 -0.034 0.041
Cl10 5.464 0.298 -0.552 0.005 0.002 -0.006
C11 2.989 1.119 -1.245 -0.017 0.017 -0.018
C12 1.612 1.170 -1.086 -0.008 0.011 -0.017
H13 -3.877 -2.572 0.639 -0.075 -0.008 0.009
H14 -2.460 -1.901 -0.036 3.586 -0.675 -0.675
H15 -3.944 -1.524 -0.795 -0.067 -0.006 0.020
H16 -3.349 1.369 1.182 0.003 -0.011 -0.012
H17 -3.572 0.792 -0.475 0.003 0.005 0.008
H18 1.295 -0.808 1.646 0.012 0.002 -0.003
H19 3.759 -0.911 1.362 0.013 -0.012 0.011
H20 3.474 1.655 -2.047 -0.001 0.000 -0.002
H21 1.011 1.751 -1.771 0.004 -0.007 0.009

# C=C(C)C[C@@H](O)[C@@H](O)F

atom x y z Fx Fy Fz
C1 0.621 -0.334 -2.221 -0.001 -0.021 -0.035
C2 1.008 -0.120 -0.963 0.108 0.055 0.097
C3 2.085 -0.938 -0.311 1.627 1.400 0.770
C4 0.378 0.959 -0.124 -0.007 0.021 -0.008
C5 -0.463 0.418 1.025 -0.006 0.001 0.000
O6 -0.946 1.458 1.863 -0.005 0.009 0.000
C7 -1.654 -0.403 0.555 0.001 -0.002 -0.008
O8 -2.422 -0.834 1.602 -0.004 0.006 0.017
F9 -2.414 0.431 -0.272 0.000 -0.005 0.000
H10 1.075 -1.108 -2.824 0.010 0.006 0.000
H11 -0.160 0.260 -2.676 -0.002 -0.005 0.011
H12 2.529 -1.636 -1.017 0.066 0.048 0.028
H13 1.697 -1.511 0.533 0.077 0.065 0.049
H14 2.952 -0.227 0.118 -1.871 -1.546 -0.915
H15 -0.252 1.594 -0.749 -0.005 -0.007 0.006
H16 1.155 1.587 0.318 0.008 -0.005 -0.006
H17 0.137 -0.219 1.674 0.005 -0.007 0.001
H18 -1.437 2.069 1.305 0.005 -0.007 0.004
H19 -1.371 -1.263 -0.046 -0.003 -0.003 -0.001
H20 -2.436 -0.117 2.248 -0.001 -0.004 -0.011

# O=C(CCCl)O/N=C\c1ccncc1

atom x y z Fx Fy Fz
O1 -0.515 -1.438 2.616 -0.002 -0.005 -0.018
C2 -0.509 -0.353 2.112 0.088 -0.055 0.084
C3 -0.885 0.926 2.809 4.575 -2.706 2.999
C4 -1.287 0.627 4.237 0.071 -0.059 0.038
Cl5 -1.744 2.144 5.058 -0.004 0.016 -0.001
O6 -0.133 -0.283 0.794 0.002 0.017 -0.024
N7 -0.140 1.024 0.280 -0.033 -0.024 0.057
C8 0.186 1.055 -0.958 0.010 0.034 -0.041
C9 0.553 0.015 -1.927 -0.013 -0.003 0.002
C10 0.792 0.454 -3.233 0.004 0.014 0.004
C11 1.145 -0.464 -4.210 0.002 0.017 -0.005
N12 1.275 -1.772 -3.979 -0.002 -0.012 0.008
C13 1.046 -2.186 -2.730 -0.009 0.006 -0.003
C14 0.686 -1.353 -1.677 0.013 -0.019 0.006
H15 -1.597 1.352 2.330 -4.775 2.860 -3.182
H16 -0.044 1.618 2.772 0.077 -0.061 0.060
H17 -0.472 0.187 4.800 -0.012 -0.004 0.017
H18 -2.144 -0.036 4.282 0.005 0.011 -0.003
H19 0.175 2.070 -1.342 0.000 -0.021 0.008
H20 0.703 1.502 -3.484 0.004 -0.006 -0.001
H21 1.333 -0.135 -5.224 -0.002 -0.007 0.001
H22 1.154 -3.249 -2.558 0.005 0.001 0.002
H23 0.521 -1.768 -0.698 -0.004 0.004 -0.008

# CC[C@@H](N=O)c1ccc(Cl)cc1

atom x y z Fx Fy Fz
C1 -2.171 -0.328 1.289 -0.181 -0.313 -0.006
C2 -1.862 -1.097 0.012 -1.693 -2.972 0.080
C3 -0.371 -1.404 -0.121 -0.166 -0.305 0.089
N4 -0.210 -2.161 -1.404 0.033 -0.126 -0.045
O5 0.103 -3.314 -1.242 -0.026 0.111 -0.006
C6 0.488 -0.174 -0.208 -0.047 0.037 0.009
C7 1.454 0.078 0.762 0.006 0.016 0.003
C8 2.241 1.224 0.708 -0.014 -0.022 -0.017
C9 2.061 2.115 -0.340 0.012 0.005 0.019
Cl10 3.032 3.545 -0.417 -0.004 -0.009 -0.003
C11 1.114 1.878 -1.328 0.001 0.005 -0.006
C12 0.331 0.734 -1.256 -0.012 0.004 -0.013
H13 -1.862 -0.893 2.169 0.003 0.016 -0.007
H14 -3.239 -0.137 1.371 0.016 -0.002 -0.002
H15 -1.654 0.630 1.304 0.046 0.010 -0.065
H16 -2.572 -2.324 -0.006 2.202 3.779 0.008
H17 -2.183 -0.527 -0.861 -0.163 -0.267 -0.010
H18 -0.039 -2.051 0.694 -0.004 0.033 -0.022
H19 1.595 -0.624 1.573 -0.007 -0.003 0.006
H20 2.986 1.423 1.463 0.004 -0.001 0.008
H21 0.997 2.580 -2.139 0.002 0.004 -0.007
H22 -0.401 0.544 -2.028 -0.009 -0.002 -0.012

# CC(=O)N/C(O)=C\C(=O)CN

atom x y z Fx Fy Fz
C1 2.127 2.622 0.849 0.023 0.023 -0.008
C2 2.156 1.529 -0.176 -0.007 -0.027 -0.003
O3 3.093 1.398 -0.959 0.002 0.006 -0.004
N4 1.085 0.685 -0.171 0.018 0.017 -0.009
C5 0.917 -0.397 -1.016 0.008 -0.004 0.006
O6 1.863 -0.641 -1.903 -0.003 -0.007 -0.004
C7 -0.198 -1.174 -0.918 -0.026 -0.022 -0.004
C8 -1.238 -0.920 0.045 -0.003 -0.014 -0.022
O9 -1.227 0.009 0.862 -0.010 0.023 0.031
C10 -2.418 -1.882 0.020 -0.073 -0.046 -0.112
N11 -3.454 -1.638 0.997 -2.950 0.519 -7.183
H12 2.365 3.563 0.359 -0.005 -0.012 0.008
H13 2.905 2.422 1.584 0.000 -0.001 0.000
H14 1.168 2.695 1.352 -0.018 0.003 0.009
H15 0.301 0.794 0.480 -0.004 0.008 0.011
H16 2.562 0.047 -1.785 0.005 0.010 0.002
H17 -0.287 -2.007 -1.597 0.000 0.005 0.006
H18 -2.026 -2.894 0.147 -0.008 0.011 0.001
H19 -2.847 -1.853 -0.985 0.028 -0.015 -0.003
H20 -3.102 -1.666 1.813 3.106 -0.434 7.412
H21 -3.795 -0.691 0.891 -0.082 -0.043 -0.134

# CC(=O)O[C@@H]1O[C@@H]1CCO

atom x y z Fx Fy Fz
C1 -1.982 2.185 -0.425 0.037 0.020 -0.020
C2 -1.647 0.739 -0.260 -0.007 -0.061 -0.039
O3 -1.844 -0.133 -1.072 0.005 0.047 0.048
O4 -1.077 0.502 0.939 -0.006 0.012 -0.014
C5 -0.793 -0.854 1.184 0.031 -0.048 0.006
O6 -0.008 -1.040 2.312 0.002 0.006 -0.002
C7 0.569 -1.353 1.017 -0.122 0.013 -0.055
C8 1.708 -0.495 0.556 -4.867 1.650 -3.014
C9 1.973 -0.650 -0.935 -0.105 0.022 -0.021
O10 0.999 -0.014 -1.739 0.001 -0.010 -0.044
H11 -1.075 2.777 -0.309 -0.018 -0.016 -0.006
H12 -2.681 2.490 0.350 -0.013 0.010 0.016
H13 -2.411 2.347 -1.407 -0.002 -0.007 0.006
H14 -1.661 -1.489 1.073 -0.005 0.006 0.004
H15 0.684 -2.420 0.851 -0.005 0.014 0.007
H16 2.495 -0.753 1.045 5.146 -1.699 3.183
H17 1.501 0.550 0.784 -0.088 0.012 -0.058
H18 2.065 -1.711 -1.193 0.001 0.019 -0.008
H19 2.919 -0.172 -1.182 0.003 0.001 0.002
H20 0.157 -0.471 -1.655 0.011 0.007 0.006

# NC(=O)C/C(O)=C\[C@@H]1CO1

atom x y z Fx Fy Fz
N1 -0.845 -1.308 -1.840 0.019 0.000 -0.011
C2 -0.612 0.015 -1.986 0.004 0.003 -0.010
O3 -0.167 0.524 -3.006 -0.011 -0.011 0.018
C4 -0.895 0.865 -0.766 0.015 -0.011 0.003
C5 0.433 1.254 -0.181 -0.042 0.012 -0.077
O6 1.194 2.050 -0.973 0.016 0.002 0.031
C7 0.879 0.850 1.012 0.067 -0.008 0.033
C8 0.117 -0.056 1.901 -0.026 0.041 0.258
C9 0.618 -1.401 2.195 -1.389 -1.613 3.349
O10 -0.488 -1.225 1.305 0.269 -0.213 0.223
H11 -0.939 -1.674 -0.907 -0.005 -0.001 -0.009
H12 -0.510 -1.915 -2.568 -0.007 0.008 0.013
H13 -1.407 1.765 -1.105 -0.002 0.003 0.004
H14 -1.508 0.346 -0.039 -0.009 0.001 -0.003
H15 0.897 1.928 -1.887 -0.009 -0.001 -0.008
H16 1.854 1.185 1.342 -0.011 -0.006 0.002
H17 -0.525 0.392 2.652 0.001 0.004 -0.009
H18 1.533 -1.721 1.715 -0.006 -0.219 0.204
H19 0.297 -2.017 3.416 1.127 2.012 -4.013

# CC(C)[C@@H](F)CC1CC1

atom x y z Fx Fy Fz
C1 1.946 -2.314 0.384 -0.085 -0.062 -0.074
C2 0.543 -1.719 0.359 -1.297 -1.339 -1.162
C3 -0.011 -1.615 1.776 -0.072 -0.087 -0.059
C4 0.555 -0.360 -0.319 -0.120 -0.110 -0.132
F5 1.134 -0.509 -1.588 0.003 0.023 0.027
C6 -0.807 0.269 -0.522 0.021 0.000 -0.004
C7 -0.726 1.604 -1.211 0.011 -0.010 -0.005
C8 -1.820 2.607 -1.000 0.012 0.001 0.016
C9 -0.463 2.829 -0.384 -0.020 0.001 0.018
H10 2.361 -2.397 -0.618 -0.001 0.003 0.010
H11 2.614 -1.688 0.979 -0.013 0.025 0.010
H12 1.930 -3.306 0.835 0.003 -0.001 0.004
H13 -0.172 -2.435 -0.292 1.509 1.520 1.355
H14 -1.059 -1.323 1.795 0.005 0.000 -0.003
H15 0.556 -0.883 2.355 0.027 0.016 -0.003
H16 0.076 -2.575 2.283 -0.002 0.018 -0.009
H17 1.208 0.324 0.231 0.013 -0.012 0.025
H18 -1.286 0.401 0.450 -0.004 0.004 0.014
H19 -1.424 -0.426 -1.098 0.004 0.000 0.001
H20 -0.273 1.584 -2.192 0.000 0.002 -0.007
H21 -2.105 3.235 -1.830 -0.005 0.003 -0.004
H22 -2.629 2.329 -0.341 0.002 0.002 0.002
H23 -0.374 2.696 0.686 -0.003 0.001 -0.010
H24 0.160 3.607 -0.797 0.010 0.003 -0.010